## Computed enthalpies of isomers (isolated molecules, 298.15 K)

### C13H13NO2 (±3 kJ/mol)

isomer: enthalpy above the lowest of these (kJ/mol)
- COc1cccc2ccc(NC(C)=O)cc12: 0.0
- C=CO[C@H](/C=C\Oc1ccccc1)CC#N: 241.4
- C=C[C@H](C#N)OC/C=C\Oc1ccccc1: 278.6

### C11H23N2O4PS2 (±1.3 kJ/mol)

- CS[C@]1(O)C[C@H](/C=N\O)C[C@](N)(P(C)C)[C@@H]1S(C)(=O)=O: 26.1
- CS[C@]1(O)C[C@H](/C=N/O)C[C@@](N)(P(C)C)[C@H]1S(C)(=O)=O: 39.2
- CS[C@]1(O)C[C@H](/C=N\O)C[C@@](N)(P(C)C)[C@H]1S(C)(=O)=O: 0.1
- CS[C@]1(O)C[C@H](/C=N/O)C[C@@](N)(P(C)C)[C@@H]1S(C)(=O)=O: 0.0

### C11H10N4OS3 (±1.2 kJ/mol)

- CS/C(=C\[C@H]1Cc2ncsc21)c1nnsc1C(N)=O: 3.1
- CS/C(=C/[C@H]1Cc2ncsc21)c1nnsc1C(N)=O: 0.0

### C9H15NO3 (±1 kJ/mol)

- CC(C)(C)[C@H]1C(=O)OC[C@H]1C(N)=O: 10.2
- CC(C)(C)[C@H]1C(=O)OC[C@@H]1C(N)=O: 0.0

### C14H22O2 (±3 kJ/mol)

- CC(C)(C)COCOCCc1ccccc1: 86.0
- C[C@H]1COC[C@H]2CCC[C@]21C(=O)CC1CC1: 155.7
- CCc1ccc(C(C)C)c(OC(C)C)c1O: 34.1
- CO[C@]12CCCO[C@H]1CC[C@@H]2/C=C/C1CC1: 250.9
- CC(C)(C)[C@H]1CCCc2coc(CCO)c21: 91.4
- Cc1ccc(COCOCC(C)(C)C)cc1: 87.6
- COC(=O)[C@]12CCCC[C@]13CCC[C@@H]3CC2: 0.0

### C7H10O4S (±0.9 kJ/mol)

- C[S@](=O)C(=O)CCC(=O)[C@H]1CO1: 1.3
- C[S@](=O)C(=O)CCC(=O)[C@@H]1CO1: 0.0